# Computed conformers (isolated molecules, atoms numbered as in the SMILES, hydrogens last, ±0.4 kJ/mol)

## O=CC[C@H](CC(F)(F)F)c1ccc([N+](=O)[O-])cc1

conformer: shape | ΔE (kJ/mol)
1: O1-C2-C3-C4 -3°; C2-C3-C4-C5 -71°; C3-C4-C5-C6 171°; C4-C5-C6-F7 68°; C3-C4-C10-C11 61° | 0.00
2: O1-C2-C3-C4 -2°; C2-C3-C4-C5 54°; C3-C4-C5-C6 61°; C4-C5-C6-F7 171°; C3-C4-C10-C11 -94° | 1.08
3: O1-C2-C3-C4 -7°; C2-C3-C4-C5 57°; C3-C4-C5-C6 160°; C4-C5-C6-F7 -176°; C3-C4-C10-C11 -97° | 3.66
4: O1-C2-C3-C4 -8°; C2-C3-C4-C5 -63°; C3-C4-C5-C6 -50°; C4-C5-C6-F7 -170°; C3-C4-C10-C11 29° | 4.38
5: O1-C2-C3-C4 -130°; C2-C3-C4-C5 177°; C3-C4-C5-C6 67°; C4-C5-C6-F7 -70°; C3-C4-C10-C11 -128° | 6.67

## O=CC[C@H](CC(F)F)[C@@H]1CO1

1: O1-C2-C3-C4 -11°; C2-C3-C4-C5 -85°; C3-C4-C5-C6 59°; C4-C5-C6-F7 170°; C3-C4-C9-C10 -95° | 0.00
2: O1-C2-C3-C4 7°; C2-C3-C4-C5 -161°; C3-C4-C5-C6 -74°; C4-C5-C6-F7 60°; C3-C4-C9-C10 -105° | 1.85
3: O1-C2-C3-C4 0°; C2-C3-C4-C5 -72°; C3-C4-C5-C6 145°; C4-C5-C6-F7 61°; C3-C4-C9-C10 30° | 2.45
4: O1-C2-C3-C4 -11°; C2-C3-C4-C5 -83°; C3-C4-C5-C6 54°; C4-C5-C6-F7 -73°; C3-C4-C9-C10 139° | 3.45
5: O1-C2-C3-C4 -3°; C2-C3-C4-C5 -71°; C3-C4-C5-C6 -75°; C4-C5-C6-F7 64°; C3-C4-C9-C10 27° | 4.34

## O=CC[C@H](CC1CC1)c1cccs1

1: O1-C2-C3-C4 -6°; C2-C3-C4-C5 -72°; C3-C4-C5-C6 171°; C4-C5-C6-C7 -81°; C3-C4-C9-C10 67° | 0.00
2: O1-C2-C3-C4 -7°; C2-C3-C4-C5 -67°; C3-C4-C5-C6 -59°; C4-C5-C6-C7 163°; C3-C4-C9-C10 19° | 1.92
3: O1-C2-C3-C4 15°; C2-C3-C4-C5 -165°; C3-C4-C5-C6 62°; C4-C5-C6-C7 -165°; C3-C4-C9-C10 -102° | 2.29
4: O1-C2-C3-C4 12°; C2-C3-C4-C5 -166°; C3-C4-C5-C6 176°; C4-C5-C6-C7 -81°; C3-C4-C9-C10 65° | 3.23
5: O1-C2-C3-C4 -135°; C2-C3-C4-C5 -179°; C3-C4-C5-C6 64°; C4-C5-C6-C7 78°; C3-C4-C9-C10 -116° | 5.13

## O=CC[C@H](CC1CCC1)C(F)F

1: O1-C2-C3-C4 -5°; C2-C3-C4-C5 -75°; C3-C4-C5-C6 168°; C4-C5-C6-C7 76°; C3-C4-C10-F11 -59° | 0.00
2: O1-C2-C3-C4 2°; C2-C3-C4-C5 -168°; C3-C4-C5-C6 72°; C4-C5-C6-C7 66°; C3-C4-C10-F11 65° | 0.13
3: O1-C2-C3-C4 7°; C2-C3-C4-C5 63°; C3-C4-C5-C6 63°; C4-C5-C6-C7 168°; C3-C4-C10-F11 -166° | 1.07
4: O1-C2-C3-C4 -10°; C2-C3-C4-C5 -91°; C3-C4-C5-C6 58°; C4-C5-C6-C7 174°; C3-C4-C10-F11 -60° | 1.41
5: O1-C2-C3-C4 8°; C2-C3-C4-C5 61°; C3-C4-C5-C6 58°; C4-C5-C6-C7 70°; C3-C4-C10-F11 -168° | 4.86